Conformers (calculated, isolated molecules, atoms numbered as in the SMILES, hydrogens last, ±0.1 kcal/mol)

C=CCN[C@H](C(=O)O)[C@H]1CO1

| conformer | shape | energy above the lowest (kcal/mol) |
| --- | --- | --- |
| 1 | C1-C2-C3-N4 -7°; C2-C3-N4-C5 177°; C3-N4-C5-C6 -84°; N4-C5-C6-O7 161°; C5-C6-O8-H19 4°; hydrogen bond O8-H···N4 1.94 Å | 0.00 |
| 2 | C1-C2-C3-N4 -121°; C2-C3-N4-C5 71°; C3-N4-C5-C6 -155°; N4-C5-C6-O7 -161°; C5-C6-O8-H19 -5°; hydrogen bond O8-H···N4 1.92 Å | 0.30 |
| 3 | C1-C2-C3-N4 5°; C2-C3-N4-C5 -178°; C3-N4-C5-C6 -68°; N4-C5-C6-O7 -14°; C5-C6-O8-H19 177° | 0.52 |
| 4 | C1-C2-C3-N4 -10°; C2-C3-N4-C5 -79°; C3-N4-C5-C6 -81°; N4-C5-C6-O7 4°; C5-C6-O8-H19 15°; hydrogen bond O8-H···O11 1.84 Å | 1.42 |
| 5 | C1-C2-C3-N4 -114°; C2-C3-N4-C5 -79°; C3-N4-C5-C6 -151°; N4-C5-C6-O7 -164°; C5-C6-O8-H19 -4°; hydrogen bond O8-H···N4 1.89 Å | 1.59 |

C=CCN[C@H](C(=O)O)[N+](=O)[O-]

| conformer | shape | energy above the lowest (kcal/mol) |
| --- | --- | --- |
| 1 | C1-C2-C3-N4 -116°; C2-C3-N4-C5 66°; C3-N4-C5-C6 174°; N4-C5-C6-O7 -15°; C5-C6-O8-H19 177° | 0.00 |
| 2 | C1-C2-C3-N4 14°; C2-C3-N4-C5 75°; C3-N4-C5-C6 175°; N4-C5-C6-O7 -18°; C5-C6-O8-H19 177° | 1.06 |
| 3 | C1-C2-C3-N4 -117°; C2-C3-N4-C5 69°; C3-N4-C5-C6 -169°; N4-C5-C6-O7 -151°; C5-C6-O8-H19 -7°; hydrogen bond O8-H···N4 2.05 Å | 1.16 |
| 4 | C1-C2-C3-N4 113°; C2-C3-N4-C5 -57°; C3-N4-C5-C6 -161°; N4-C5-C6-O7 -74°; C5-C6-O8-H19 -176° | 1.66 |
| 5 | C1-C2-C3-N4 120°; C2-C3-N4-C5 178°; C3-N4-C5-C6 -169°; N4-C5-C6-O7 -152°; C5-C6-O8-H19 -7°; hydrogen bond O8-H···N4 2.04 Å | 1.72 |